Bond dissociation enthalpies of CCCNC(=O)C(CCC)C(=O)O, computed (isolated molecules, 298.15 K, from a machine-learned potential, ±0.6 kcal/mol)

bond: radicals formed | bond dissociation enthalpy (kcal/mol)
C-C: CCCN[C]=O + CCC[CH]C(=O)O | 81.3
C-C: CCCNC(=O)[CH]C(=O)O + [CH2]CC | 81.9
C-C: [CH2]C + [CH2]NC(=O)C(CCC)C(=O)O | 83.5
C-C: CCC[CH]C(=O)NCCC + O=[C]O | 87.1
C-H: CCCNC(=O)[C](CCC)C(=O)O + [H] | 88.4
C-C: [CH2]C(C(=O)O)C(=O)NCCC + [CH2]C | 90.1
C-C: [CH2]CC(C(=O)O)C(=O)NCCC + [CH3] | 90.3
C-C: [CH3] + [CH2]CNC(=O)C(CCC)C(=O)O | 91.1
C-H: CC[CH]NC(=O)C(CCC)C(=O)O + [H] | 93.9
C-H: C[CH]CC(C(=O)O)C(=O)NCCC + [H] | 98.9
C-N: [CH2]CC + CCCC(C([NH])=O)C(=O)O | 99.4
C-H: C[CH]CNC(=O)C(CCC)C(=O)O + [H] | 99.8
C-N: CCC[NH] + CCCC([C]=O)C(=O)O | 100.5
C-H: CC[CH]C(C(=O)O)C(=O)NCCC + [H] | 100.8
C-H: [CH2]CCC(C(=O)O)C(=O)NCCC + [H] | 100.9
C-H: [CH2]CCNC(=O)C(CCC)C(=O)O + [H] | 101.5
N-H: CCC[N]C(=O)C(CCC)C(=O)O + [H] | 110.1
C-O: CCCNC(=O)C([C]=O)CCC + [OH] | 110.2
O-H: CCCNC(=O)C(CCC)C([O])=O + [H] | 111.2